Reaction enthalpies from bond strengths (computed, gas phase, 298.15 K, bond dissociation enthalpies in kJ/mol, ±2 kJ/mol)

CC(=O)OCN(C)C(=O)CCN + O -> NO + CCC(=O)N(C)COC(C)=O; broken N-C in CC(=O)OCN(C)C(=O)CCN 366.1, O-H in O 496.4; formed N-O in NO 265.9, C-H in CCC(=O)N(C)COC(C)=O 426.1; ΔH 862.5 - 692.0 = 170.5 kJ/mol

CC(=O)OCN(C)C(=O)CO + CCl -> C + CC(=O)OC(Cl)N(C)C(=O)CO; broken H-C in CC(=O)OCN(C)C(=O)CO 404.9, C-Cl in CCl 349.7; formed H-C in C 438.0, C-Cl in CC(=O)OC(Cl)N(C)C(=O)CO 334.2; ΔH 754.6 - 772.2 = -17.6 kJ/mol

CC(C)CC(=O)N(C)CC(C)(C)C + Cl -> CC(Cl)CC(=O)N(C)CC(C)(C)C + C; broken C-C in CC(C)CC(=O)N(C)CC(C)(C)C 371.3, Cl-H in Cl 431.1; formed C-Cl in CC(Cl)CC(=O)N(C)CC(C)(C)C 358.8, C-H in C 438.0; ΔH 802.4 - 796.8 = 5.6 kJ/mol